## Bond lengths and angles (computed, gas phase, atoms numbered as in the SMILES, hydrogens last)

### O=C[C@H](Cl)Nc1onnc1OC(F)(F)F

| bond | length (Å) |
| --- | --- |
| O1=C2 | 1.202 |
| C2-C3 | 1.517 |
| C3-Cl4 | 1.824 |
| C3-N5 | 1.404 |
| N5-C6 | 1.356 |
| C6:O7 | 1.316 |
| O7:N8 | 1.500 |
| N8:N9 | 1.244 |
| N9:C10 | 1.357 |
| C10-O11 | 1.366 |
| O11-C12 | 1.364 |
| C12-F13 | 1.313 |
| C12-F14 | 1.334 |
| C12-F15 | 1.322 |
| C10:C6 | 1.367 |
| C2-H16 | 1.098 |
| C3-H17 | 1.086 |
| N5-H18 | 1.010 |

| angle | value (degrees) |
| --- | --- |
| O1-C2-C3 | 121.8 |
| C2-C3-Cl4 | 103.4 |
| C2-C3-N5 | 109.7 |
| Cl4-C3-N5 | 114.3 |
| C3-N5-C6 | 121.7 |
| N5-C6-O7 | 119.6 |
| N5-C6-C10 | 131.6 |
| O7-C6-C10 | 108.8 |
| C6-O7-N8 | 105.1 |
| O7-N8-N9 | 106.6 |
| N8-N9-C10 | 111.7 |
| N9-C10-O11 | 123.4 |
| N9-C10-C6 | 107.8 |
| O11-C10-C6 | 128.6 |

### O=CC(F)(F)[C@H]1CCN(/C=C(/NO)C(F)(F)F)C1

| bond | length (Å) |
| --- | --- |
| O1=C2 | 1.202 |
| C2-C3 | 1.535 |
| C3-F4 | 1.366 |
| C3-F5 | 1.353 |
| C3-C6 | 1.515 |
| C6-C7 | 1.536 |
| C7-C8 | 1.538 |
| C8-N9 | 1.460 |
| N9-C10 | 1.373 |
| C10=C11 | 1.346 |
| C11-N12 | 1.435 |
| N12-O13 | 1.422 |
| C11-C14 | 1.494 |
| C14-F15 | 1.344 |
| C14-F16 | 1.342 |
| C14-F17 | 1.339 |
| N9-C18 | 1.449 |
| C18-C6 | 1.525 |
| C2-H19 | 1.101 |
| C6-H20 | 1.089 |
| C7-H21 | 1.087 |
| C7-H22 | 1.088 |
| C8-H23 | 1.091 |
| C8-H24 | 1.093 |
| C10-H25 | 1.082 |
| N12-H26 | 1.013 |
| O13-H27 | 0.960 |
| C18-H28 | 1.094 |
| C18-H29 | 1.088 |

| angle | value (degrees) |
| --- | --- |
| O1-C2-C3 | 122.0 |
| C2-C3-F4 | 106.9 |
| C2-C3-F5 | 109.0 |
| C2-C3-C6 | 114.5 |
| F4-C3-F5 | 106.9 |
| F4-C3-C6 | 109.5 |
| F5-C3-C6 | 109.7 |
| C3-C6-C7 | 111.4 |
| C3-C6-C18 | 110.3 |
| C7-C6-C18 | 103.0 |
| C6-C7-C8 | 104.9 |
| C7-C8-N9 | 104.0 |
| C8-N9-C10 | 118.8 |
| C8-N9-C18 | 110.4 |

### O=CC(F)(F)[C@H]1OC[C@]2(O)CCCC[C@H]12

| bond | length (Å) |
| --- | --- |
| O1=C2 | 1.200 |
| C2-C3 | 1.532 |
| C3-F4 | 1.349 |
| C3-F5 | 1.366 |
| C3-C6 | 1.514 |
| C6-O7 | 1.424 |
| O7-C8 | 1.430 |
| C8-C9 | 1.520 |
| C9-O10 | 1.420 |
| C9-C11 | 1.520 |
| C11-C12 | 1.522 |
| C12-C13 | 1.522 |
| C13-C14 | 1.520 |
| C14-C15 | 1.531 |
| C15-C6 | 1.541 |
| C15-C9 | 1.545 |
| C2-H16 | 1.099 |
| C6-H17 | 1.095 |
| C8-H18 | 1.086 |
| C8-H19 | 1.094 |
| O10-H20 | 0.961 |
| C11-H21 | 1.092 |
| C11-H22 | 1.092 |
| C12-H23 | 1.090 |
| C12-H24 | 1.094 |
| C13-H25 | 1.094 |
| C13-H26 | 1.090 |
| C14-H27 | 1.095 |
| C14-H28 | 1.091 |
| C15-H29 | 1.090 |

| angle | value (degrees) |
| --- | --- |
| O1-C2-C3 | 121.3 |
| C2-C3-F4 | 109.8 |
| C2-C3-F5 | 107.3 |
| C2-C3-C6 | 112.0 |
| F4-C3-F5 | 107.2 |
| F4-C3-C6 | 109.1 |
| F5-C3-C6 | 111.3 |
| C3-C6-O7 | 106.7 |
| C3-C6-C15 | 115.9 |
| O7-C6-C15 | 107.6 |
| C6-O7-C8 | 107.7 |
| O7-C8-C9 | 104.0 |
| C8-C9-O10 | 109.4 |
| C8-C9-C11 | 115.6 |

### O=CC(F)(F)[C@H]1OC[C@]2(O)CCCC[C@@H]12

| bond | length (Å) |
| --- | --- |
| O1=C2 | 1.199 |
| C2-C3 | 1.533 |
| C3-F4 | 1.368 |
| C3-F5 | 1.348 |
| C3-C6 | 1.516 |
| C6-O7 | 1.430 |
| O7-C8 | 1.436 |
| C8-C9 | 1.515 |
| C9-O10 | 1.419 |
| C9-C11 | 1.514 |
| C11-C12 | 1.533 |
| C12-C13 | 1.531 |
| C13-C14 | 1.533 |
| C14-C15 | 1.518 |
| C15-C6 | 1.537 |
| C15-C9 | 1.538 |
| C2-H16 | 1.099 |
| C6-H17 | 1.094 |
| C8-H18 | 1.086 |
| C8-H19 | 1.094 |
| O10-H20 | 0.961 |
| C11-H21 | 1.093 |
| C11-H22 | 1.091 |
| C12-H23 | 1.090 |
| C12-H24 | 1.091 |
| C13-H25 | 1.095 |
| C13-H26 | 1.090 |
| C14-H27 | 1.090 |
| C14-H28 | 1.090 |
| C15-H29 | 1.095 |

| angle | value (degrees) |
| --- | --- |
| O1-C2-C3 | 121.3 |
| C2-C3-F4 | 106.9 |
| C2-C3-F5 | 109.7 |
| C2-C3-C6 | 111.4 |
| F4-C3-F5 | 107.3 |
| F4-C3-C6 | 111.9 |
| F5-C3-C6 | 109.5 |
| C3-C6-O7 | 106.4 |
| C3-C6-C15 | 118.5 |
| O7-C6-C15 | 106.1 |
| C6-O7-C8 | 108.7 |
| O7-C8-C9 | 103.6 |
| C8-C9-O10 | 109.9 |
| C8-C9-C11 | 119.0 |

### O=CC(F)(F)[C@H]1OC[C@@]2(O)CCCC[C@H]12

| bond | length (Å) |
| --- | --- |
| O1=C2 | 1.202 |
| C2-C3 | 1.533 |
| C3-F4 | 1.359 |
| C3-F5 | 1.354 |
| C3-C6 | 1.516 |
| C6-O7 | 1.440 |
| O7-C8 | 1.443 |
| C8-C9 | 1.511 |
| C9-O10 | 1.427 |
| C9-C11 | 1.512 |
| C11-C12 | 1.533 |
| C12-C13 | 1.531 |
| C13-C14 | 1.532 |
| C14-C15 | 1.516 |
| C15-C6 | 1.522 |
| C15-C9 | 1.535 |
| C2-H16 | 1.099 |
| C6-H17 | 1.093 |
| C8-H18 | 1.087 |
| C8-H19 | 1.093 |
| O10-H20 | 0.961 |
| C11-H21 | 1.093 |
| C11-H22 | 1.090 |
| C12-H23 | 1.090 |
| C12-H24 | 1.091 |
| C13-H25 | 1.090 |
| C13-H26 | 1.094 |
| C14-H27 | 1.091 |
| C14-H28 | 1.090 |
| C15-H29 | 1.094 |

| angle | value (degrees) |
| --- | --- |
| O1-C2-C3 | 122.0 |
| C2-C3-F4 | 107.1 |
| C2-C3-F5 | 110.0 |
| C2-C3-C6 | 112.1 |
| F4-C3-F5 | 107.1 |
| F4-C3-C6 | 110.0 |
| F5-C3-C6 | 110.4 |
| C3-C6-O7 | 106.9 |
| C3-C6-C15 | 114.5 |
| O7-C6-C15 | 106.1 |
| C6-O7-C8 | 108.7 |
| O7-C8-C9 | 103.1 |
| C8-C9-O10 | 109.3 |
| C8-C9-C11 | 119.6 |

### O=CC(F)(F)[C@H]1OC[C@@]2(O)CCCC[C@@H]12

| bond | length (Å) |
| --- | --- |
| O1=C2 | 1.200 |
| C2-C3 | 1.534 |
| C3-F4 | 1.366 |
| C3-F5 | 1.349 |
| C3-C6 | 1.517 |
| C6-O7 | 1.423 |
| O7-C8 | 1.433 |
| C8-C9 | 1.527 |
| C9-O10 | 1.429 |
| C9-C11 | 1.522 |
| C11-C12 | 1.524 |
| C12-C13 | 1.522 |
| C13-C14 | 1.523 |
| C14-C15 | 1.529 |
| C15-C6 | 1.526 |
| C15-C9 | 1.540 |
| C2-H16 | 1.098 |
| C6-H17 | 1.093 |
| C8-H18 | 1.090 |
| C8-H19 | 1.089 |
| O10-H20 | 0.960 |
| C11-H21 | 1.095 |
| C11-H22 | 1.092 |
| C12-H23 | 1.093 |
| C12-H24 | 1.090 |
| C13-H25 | 1.094 |
| C13-H26 | 1.090 |
| C14-H27 | 1.093 |
| C14-H28 | 1.089 |
| C15-H29 | 1.092 |

| angle | value (degrees) |
| --- | --- |
| O1-C2-C3 | 122.8 |
| C2-C3-F4 | 104.8 |
| C2-C3-F5 | 110.4 |
| C2-C3-C6 | 115.9 |
| F4-C3-F5 | 107.1 |
| F4-C3-C6 | 108.6 |
| F5-C3-C6 | 109.6 |
| C3-C6-O7 | 107.6 |
| C3-C6-C15 | 118.1 |
| O7-C6-C15 | 104.8 |
| C6-O7-C8 | 108.1 |
| O7-C8-C9 | 106.8 |
| C8-C9-O10 | 104.8 |
| C8-C9-C11 | 115.0 |